# Effects of one substituent, calculated (gas phase, 298.15 K, machine-learned potential, ±0.5 kcal/mol)

## Bond dissociation enthalpy

| substituent | molecule | product | bond dissociation enthalpy (kcal/mol) |
| --- | --- | --- | --- |
| dimethylamino | CN(C)CC(=O)N(C)CN(C)C | [CH2]N(CN(C)C)C(=O)CN(C)C + [H] | 92.5 |
| hydroxymethyl | CN(C)CN(C)C(=O)CCO | [CH2]N(CN(C)C)C(=O)CCO + [H] | 92.7 |
| H | CC(=O)N(C)CN(C)C | [CH2]N(CN(C)C)C(C)=O + [H] | 92.8 |
| methylthio | CSCC(=O)N(C)CN(C)C | [CH2]N(CN(C)C)C(=O)CSC + [H] | 92.9 |
| bromo | CN(C)CN(C)C(=O)CBr | [CH2]N(CN(C)C)C(=O)CBr + [H] | 92.9 |
| chloro | CN(C)CN(C)C(=O)CCl | [CH2]N(CN(C)C)C(=O)CCl + [H] | 93.0 |
| acetoxy | CC(=O)OCC(=O)N(C)CN(C)C | [CH2]N(CN(C)C)C(=O)COC(C)=O + [H] | 93.0 |
| ethyl | CCCC(=O)N(C)CN(C)C | [CH2]N(CN(C)C)C(=O)CCC + [H] | 93.1 |
| mercapto | CN(C)CN(C)C(=O)CS | [CH2]N(CN(C)C)C(=O)CS + [H] | 93.1 |
| hydroxy | CN(C)CN(C)C(=O)CO | [CH2]N(CN(C)C)C(=O)CO + [H] | 93.2 |
| methoxycarbonyl | COC(=O)CC(=O)N(C)CN(C)C | [CH2]N(CN(C)C)C(=O)CC(=O)OC + [H] | 93.3 |
| nitro | CN(C)CN(C)C(=O)C[N+](=O)[O-] | [CH2]N(CN(C)C)C(=O)C[N+](=O)[O-] + [H] | 93.5 |
| cyano | CN(C)CN(C)C(=O)CC#N | [CH2]N(CN(C)C)C(=O)CC#N + [H] | 93.5 |
| formyl | CN(C)CN(C)C(=O)CC=O | [CH2]N(CN(C)C)C(=O)CC=O + [H] | 93.5 |
| vinyl | C=CCC(=O)N(C)CN(C)C | [CH2]N(CN(C)C)C(=O)CC=C + [H] | 93.6 |
| fluoro | CN(C)CN(C)C(=O)CF | [CH2]N(CN(C)C)C(=O)CF + [H] | 93.8 |
| acetamido | CC(=O)NCC(=O)N(C)CN(C)C | [CH2]N(CN(C)C)C(=O)CNC(C)=O + [H] | 93.8 |
| methoxy | COCC(=O)N(C)CN(C)C | [CH2]N(CN(C)C)C(=O)COC + [H] | 93.8 |
| trifluoromethyl | CN(C)CN(C)C(=O)CC(F)(F)F | [CH2]N(CN(C)C)C(=O)CC(F)(F)F + [H] | 94.4 |
| amino | CN(C)CN(C)C(=O)CN | [CH2]N(CN(C)C)C(=O)CN + [H] | 94.5 |

| substituent | molecule | product | bond dissociation enthalpy (kcal/mol) |
| --- | --- | --- | --- |
| H | O=CCC1CCC1 | O=C[CH]C1CCC1 + [H] | 89.9 |
| methoxymethyl | COCC(=O)CC1CCC1 | COCC(=O)[CH]C1CCC1 + [H] | 90.3 |
| 2-furyl | O=C(CC1CCC1)c1ccco1 | O=C([CH]C1CCC1)c1ccco1 + [H] | 90.6 |
| 4-pyridyl | O=C(CC1CCC1)c1ccncc1 | O=C([CH]C1CCC1)c1ccncc1 + [H] | 90.8 |
| 4-nitrophenyl | O=C(CC1CCC1)c1ccc([N+](=O)[O-])cc1 | O=C([CH]C1CCC1)c1ccc([N+](=O)[O-])cc1 + [H] | 90.8 |
| 4-chlorophenyl | O=C(CC1CCC1)c1ccc(Cl)cc1 | O=C([CH]C1CCC1)c1ccc(Cl)cc1 + [H] | 91.2 |
| 4-methylphenyl | Cc1ccc(C(=O)CC2CCC2)cc1 | Cc1ccc(C(=O)[CH]C2CCC2)cc1 + [H] | 91.4 |
| 4-methoxyphenyl | COc1ccc(C(=O)CC2CCC2)cc1 | COc1ccc(C(=O)[CH]C2CCC2)cc1 + [H] | 91.5 |
| mercapto | O=C(S)CC1CCC1 | O=C(S)[CH]C1CCC1 + [H] | 91.7 |
| chloro | O=C(Cl)CC1CCC1 | O=C(Cl)[CH]C1CCC1 + [H] | 92.2 |
| methylthio | CSC(=O)CC1CCC1 | CSC(=O)[CH]C1CCC1 + [H] | 92.3 |
| methoxy | COC(=O)CC1CCC1 | COC(=O)[CH]C1CCC1 + [H] | 93.3 |

## Proton affinity

| substituent | molecule | product | proton affinity (kcal/mol) |
| --- | --- | --- | --- |
| nitro | CC(C)COC[N+](=O)[O-] | CC(C)C[OH+]C[N+](=O)[O-] | 182.7 |
| chloro | CC(C)COCCl | CC(C)C[OH+]CCl | 185.4 |
| bromo | CC(C)COCBr | CC(C)C[OH+]CBr | 185.5 |
| fluoro | CC(C)COCF | CC(C)C[OH+]CF | 186.2 |
| difluoromethyl | CC(C)COCC(F)F | CC(C)C[OH+]CC(F)F | 191.1 |
| methylsulfonyl | CC(C)COCS(C)(=O)=O | CC(C)C[OH+]CS(C)(=O)=O | 191.6 |
| mercapto | CC(C)COCS | CC(C)C[OH+]CS | 194.7 |
| 4-nitrophenyl | CC(C)COCc1ccc([N+](=O)[O-])cc1 | CC(C)C[OH+]Cc1ccc([N+](=O)[O-])cc1 | 194.7 |
| hydroxy | CC(C)COCO | CC(C)C[OH+]CO | 195.0 |
| methoxy | COCOCC(C)C | COC[OH+]CC(C)C | 197.3 |
| formyl | CC(C)COCC=O | CC(C)C[OH+]CC=O | 197.7 |
| methylthio | CSCOCC(C)C | CSC[OH+]CC(C)C | 198.0 |
| carboxy | CC(C)COCC(=O)O | CC(C)C[OH+]CC(=O)O | 199.1 |
| vinyl | C=CCOCC(C)C | C=CC[OH+]CC(C)C | 199.7 |
| ethyl | CCCOCC(C)C | CCC[OH+]CC(C)C | 200.5 |
| isopropyl | CC(C)COCC(C)C | CC(C)C[OH+]CC(C)C | 202.0 |
| tert-butyl | CC(C)COCC(C)(C)C | CC(C)C[OH+]CC(C)(C)C | 202.5 |
| methoxycarbonyl | COC(=O)COCC(C)C | COC(=O)C[OH+]CC(C)C | 203.2 |
| hydroxymethyl | CC(C)COCCO | CC(C)C[OH+]CCO | 203.3 |
| benzyl | CC(C)COCCc1ccccc1 | CC(C)C[OH+]CCc1ccccc1 | 207.3 |